## Reaction enthalpies from bond strengths (calculated, gas phase, 298.15 K, bond dissociation enthalpies in kcal/mol, ±0.5 kcal/mol)

COCC(=O)CCl + N (ammonia) -> COCC(=O)CN + Cl (hydrogen chloride); broken C-Cl in COCC(=O)CCl 74.6, N-H in N (ammonia) 107.2; formed C-N in COCC(=O)CN 79.7, Cl-H in Cl (hydrogen chloride) 103.0; ΔH 181.8 - 182.7 = -0.9 kcal/mol